Geometry (computed, isolated molecules, Å, at the energy minimum)

CCC[C@@H](CO)C(C)(C)C, C9H20O

Rotational constants (GHz): 1.690, 0.842, 0.688

30
CCC[C@@H](CO)C(C)(C)C
H 0.199 -2.107 1.960
H -2.025 -1.560 2.974
H -1.481 0.033 -2.028
H -1.345 -0.086 3.655
H 0.874 -0.634 2.624
H 1.646 -1.433 -1.444
H -0.814 0.696 1.345
C 0.821 -1.518 -0.734
H -0.767 -1.657 4.205
H 1.585 2.390 -0.131
H -1.402 -0.774 0.601
C 0.545 -0.167 -0.088
H 1.495 0.104 0.393
H 0.300 3.144 -1.078
C 1.138 0.882 -2.320
H -0.063 2.453 0.499
O -0.351 -1.990 -1.392
H -0.181 -2.878 -1.707
H 1.011 1.768 -2.944
C 0.531 2.318 -0.405
C -0.511 -0.299 1.014
H -1.907 1.147 -0.726
H 2.191 0.821 -2.038
H -1.374 1.783 -2.277
C 0.236 0.981 -1.090
H 0.891 0.011 -2.926
C -1.222 0.978 -1.556
H 1.127 -2.226 0.041
C -0.046 -1.080 2.237
C -1.104 -1.099 3.333

CSC#CCOC(F)(F)F, C5H5F3OS

Rotational constants (GHz): 3.401, 0.342, 0.337

15
CSC#CCOC(F)(F)F
H -3.394 1.074 0.077
H 1.801 -1.417 -0.246
C -3.728 0.153 -0.390
O 1.753 0.403 0.750
S -2.954 -1.269 0.417
H -4.799 0.033 -0.245
C -1.336 -0.923 0.132
F 3.390 1.489 1.635
C -0.158 -0.709 -0.044
C 3.061 0.671 0.655
C 1.253 -0.476 -0.280
H 1.407 -0.008 -1.251
F 3.384 1.253 -0.507
F 3.819 -0.429 0.750
H -3.499 0.155 -1.451

C=C(C)[C@@H]1C[C@@H]1/C=C/C(F)F, C9H12F2

Rotational constants (GHz): 1.862, 0.496, 0.444

23
C=C(C)[C@@H]1C[C@@H]1/C=C/C(F)F
C -0.544 -1.983 1.365
C 0.225 -1.402 -0.958
H 0.590 1.038 0.357
C -1.003 3.122 0.733
H -0.148 2.992 1.396
H 1.107 -0.839 -2.914
H -1.935 2.150 -0.991
F -0.907 4.353 0.155
F -2.131 3.155 1.501
C -1.106 2.066 -0.300
H 1.954 -0.123 -1.469
C -0.220 1.071 -0.366
C 1.056 -0.567 -1.871
H 2.691 -1.460 0.199
H -1.095 -2.854 1.008
H -0.209 -2.177 2.381
C 1.873 -1.664 0.874
C 0.607 -1.682 0.451
H 2.116 -1.866 1.908
H -1.246 -1.146 1.379
H -1.078 0.026 -2.056
C -0.255 -0.011 -1.356
H -0.342 -2.198 -1.427

C=C(C)[C@@H]1C[C@@H]1/C=C\C(F)F, C9H12F2

Rotational constants (GHz): 2.118, 0.501, 0.452

23
C=C(C)[C@@H]1C[C@@H]1/C=C\C(F)F
H -0.515 -0.774 2.152
H 2.394 1.160 1.880
C 1.292 -1.250 1.004
H -0.584 -1.872 0.014
H 1.395 -2.213 1.480
C 0.315 1.121 1.513
C 0.113 -1.050 0.074
C 1.484 1.725 1.737
H 1.550 2.803 1.792
C -1.264 -1.468 -2.655
C 0.318 -0.252 -1.143
H -0.809 2.953 1.427
C 0.178 -0.358 1.431
H 1.025 0.564 -1.043
H -0.031 0.245 -3.154
H -1.495 -2.148 -1.840
C -0.269 -0.417 -2.332
H -1.707 1.567 2.060
F -2.435 -0.893 -3.058
H -1.384 1.678 0.339
H 2.220 -0.786 0.704
F -0.829 -2.217 -3.708
C -0.963 1.881 1.326

C=C(C)[C@@H]1C[C@H]1/C=C\C(F)F, C9H12F2

Rotational constants (GHz): 1.555, 0.663, 0.570

23
C=C(C)[C@@H]1C[C@H]1/C=C\C(F)F
C -0.437 1.168 -0.450
C 0.418 -0.222 1.599
F -0.028 -2.202 -2.225
H 2.137 -1.495 1.674
F -2.209 -2.118 -2.297
H -1.269 -0.122 -3.582
H 0.948 2.381 0.790
C 0.914 1.715 -0.059
H -0.826 -0.616 3.251
H -1.673 0.049 1.750
H -1.251 1.511 0.176
C -0.757 -0.263 2.231
H 1.619 1.926 -0.850
H 1.071 -0.426 -0.460
C 1.694 -0.676 2.243
H 1.528 -1.015 3.263
C 0.569 0.270 0.204
C -1.052 -0.114 -2.522
H -0.797 1.944 -2.467
C -0.775 1.027 -1.889
H 2.424 0.135 2.256
C -1.108 -1.446 -1.861
H -1.141 -1.411 -0.776